Computed isomers of C6H13ClSi (gas phase, 298.15 K, machine-learned potential, ±0.18 kcal/mol):

| isomer | enthalpy above the lowest of these (kcal/mol) |
| --- | --- |
| [SiH3][C@@H]1CC[C@@H](CCl)C1 | 0.0 |
| [SiH3][C@@H]1CC[C@H](CCl)C1 | 0.2 |